## Calculated geometry (isolated molecules, Å, at the energy minimum)

22
C7H12O3
C 1.75 0.48 -3.01
H 1.27 2.09 0.59
H 1.46 1.41 -3.50
H 2.76 0.21 -3.28
H 1.05 -0.30 -3.28
O -0.42 1.11 -1.70
H -0.47 -1.07 2.74
H -1.61 -2.73 0.38
C 0.71 1.17 0.44
O 0.25 -1.85 0.92
C 0.59 0.98 -1.05
C -0.95 -2.56 1.22
O 1.78 0.66 -1.59
H 1.32 0.36 0.84
H -1.23 2.07 0.69
H -0.48 1.52 2.18
H -2.42 0.12 1.57
C -0.76 -1.20 1.70
C -1.46 -0.03 1.06
C -0.65 1.26 1.14
H -0.82 -3.40 1.90
H -1.67 -0.28 0.02
SMILES: COC(=O)CCC[C@H]1CO1

22
C6H10F3NO2
H 2.25 -1.14 1.54
O -1.36 -0.24 -2.24
N 0.99 0.16 0.53
H -1.48 1.66 2.10
C -1.16 0.68 2.47
C 1.48 -1.18 0.78
H -1.43 -0.08 1.73
H 2.02 1.14 2.04
F -1.96 0.01 -4.29
H -0.13 -1.65 -1.28
O 0.23 0.67 2.75
C -0.39 -0.61 -1.29
H 1.90 -1.59 -0.14
H 0.68 -1.85 1.12
F -0.50 -1.51 -3.86
H -1.67 0.47 3.40
H 0.68 2.05 1.28
C 0.06 0.34 -0.46
H -0.32 1.34 -0.57
C -0.94 -0.30 -3.51
C 1.01 1.07 1.65
F 0.05 0.56 -3.77
SMILES: COCN(C)/C=C/OC(F)(F)F

22
C6H10F3NO2
H -1.87 -0.32 1.97
O -2.54 -0.40 0.03
C -1.91 0.30 1.07
C 1.75 -0.11 0.76
H -2.54 -2.13 -1.01
H 0.23 -0.73 1.98
C -1.93 -1.64 -0.25
O 2.27 0.73 -0.24
F 1.72 -0.57 -1.96
F 3.65 -0.82 -1.06
N -0.57 0.74 0.77
C 0.47 -0.05 1.17
H -0.35 1.13 -1.30
C 2.70 0.08 -1.33
H -1.36 2.25 -0.39
F 3.21 0.97 -2.16
H -1.89 -2.27 0.64
H 2.46 -0.75 1.25
H -0.91 -1.52 -0.64
H 0.40 2.31 -0.21
C -0.45 1.65 -0.35
H -2.54 1.16 1.25
SMILES: COCN(C)/C=C\OC(F)(F)F

16
C3H7N5O
N 3.11 0.04 -1.36
H 1.21 0.45 -2.29
N 0.04 -1.05 0.01
H -1.76 -0.94 -0.78
C 1.29 -0.66 -0.38
H -2.26 1.27 -0.28
H -0.08 -1.12 1.02
H -2.73 0.09 1.68
H -1.58 1.08 2.27
O 2.30 -1.03 0.38
C -1.43 0.80 0.24
N -1.76 0.36 1.59
N -0.99 -0.30 -0.60
C 1.74 0.02 -1.47
N 3.51 -0.53 -0.34
H -0.61 1.51 0.30
SMILES: NCNNc1cnno1

39
C15H21N2P
H 2.38 -1.27 3.27
H 0.39 3.02 4.20
N 1.34 1.37 4.91
H 1.86 -1.33 -2.74
C 1.38 0.40 2.29
H 2.05 1.53 -2.40
H -0.49 -1.22 -2.62
C 0.79 0.04 -1.48
H -1.48 -0.25 1.32
H -2.69 -3.61 -0.61
H -1.84 -3.39 -2.13
C 0.82 2.06 3.92
H -1.58 0.96 -2.84
C 0.80 1.65 2.57
P -0.98 -1.91 -0.40
H 2.86 -0.62 -1.46
H -2.41 -1.74 1.52
H 1.70 -1.91 -1.09
C -0.61 -0.62 -1.71
C 1.92 -0.29 3.41
C 1.87 -1.02 -1.69
N 1.90 0.15 4.64
C -1.75 0.37 -1.94
C 1.04 1.14 -2.52
C -2.06 -1.01 0.79
H 1.86 -1.07 0.81
C 0.26 2.39 1.51
H -3.10 -2.24 -1.66
H -0.14 2.48 -0.57
C 0.29 1.89 0.23
H -0.19 3.36 1.70
H 0.35 1.97 -2.47
H -1.87 1.05 -1.10
H -2.92 -0.55 0.31
H -2.69 -0.16 -2.08
C 1.41 -0.10 0.98
C 0.86 0.62 -0.07
C -2.28 -2.86 -1.29
H 0.96 0.71 -3.52
SMILES: C[C@H](P(C)C)C(C)(C)c1ccc2cnncc2c1

24
C9H10N2O3
H 1.11 0.57 1.71
O -1.31 -0.21 1.75
N 2.12 -3.37 -0.83
N -3.14 2.82 0.02
H 0.63 2.25 0.04
C 1.54 -3.26 0.37
C 1.24 -0.89 0.16
H 2.72 -2.34 -2.51
C 1.83 -0.99 -1.09
H -3.89 2.18 -0.10
C -1.62 0.95 -0.31
H 0.63 -2.04 1.88
O -0.93 3.17 0.29
H -3.33 3.77 0.29
C -1.85 2.41 0.03
C 1.09 -2.06 0.91
C 0.74 0.43 0.69
H -1.07 0.91 -1.25
H 1.44 -4.18 0.93
O 1.15 1.46 -0.17
C -0.79 0.33 0.81
C 2.25 -2.24 -1.54
H -2.55 0.40 -0.38
H 1.97 -0.11 -1.70
SMILES: NC(=O)CC(=O)[C@H](O)c1ccncc1